**Computed electron affinities of radicals (isolated molecules, 298.15 K, ±0.5 kcal/mol)**

radical	anion	electron affinity (kcal/mol)
CN(C[Si](C)(C)C)C(=O)CC[NH]	CN(C[Si](C)(C)C)C(=O)CC[NH-]	26.5
[NH]CN1CC(c2ccccc2)CC1=O	[NH-]CN1CC(c2ccccc2)CC1=O	34.2
C[Si](C)(C)CC=N[O]	C[Si](C)(C)CC=N[O-]	36.4
COC(=O)N1CCN([S])CC1	COC(=O)N1CCN([S-])CC1	37.1
CN(C[Si](C)(C)C)C(=O)[CH]CN	CN(C[Si](C)(C)C)C(=O)[CH-]CN	40.7
NCN1CC(c2ccccc2)[CH]C1=O	NCN1CC(c2ccccc2)[CH-]C1=O	43.6
[NH]Cc1c(Cl)cncc1COc1ccc2ccccc2c1	[NH-]Cc1c(Cl)cncc1COc1ccc2ccccc2c1	45.0
C#CC1=C[N]C(OC)=N1	C#Cc1c[n-]c(OC)n1	58.7
[C]#Cc1c[nH]c(OC)n1	[C-]#Cc1c[nH]c(OC)n1	62.7
[O]C(=O)C=CC1CCC1	O=C([O-])C=CC1CCC1	78.0